## Acidities of CC(=O)OC1OCOO1 (calculated, isolated molecules, 298.15 K, from a machine-learned potential, ±0.5 kcal/mol)

ion formed	atom	deprotonation enthalpy (kcal/mol)
[CH2-]C(=O)OC1OCOO1	C	361.2